Reaction enthalpies from bond strengths (calculated, gas phase, 298.15 K, bond dissociation enthalpies in kcal/mol, ±0.6 kcal/mol)

ClC1NC(Cl)C(Cl)S1 + O (water) → OC1NC(Cl)C(Cl)S1 + Cl (hydrogen chloride): ΔH -2.6 kcal/mol
  broken: C-Cl in ClC1NC(Cl)C(Cl)S1 71.4, O-H in O (water) 118.6
  formed: C-O in OC1NC(Cl)C(Cl)S1 89.6, Cl-H in Cl (hydrogen chloride) 103.0

CSCCC(Br)Cc1ccccc1 + S (hydrogen sulfide) → CSCCC(Br)CS + c1ccccc1 (benzene): ΔH 7.0 kcal/mol
  broken: C-C in CSCCC(Br)Cc1ccccc1 101.4, S-H in S (hydrogen sulfide) 90.9
  formed: C-S in CSCCC(Br)CS 72.7, C-H in c1ccccc1 (benzene) 112.6

C=CC(NC(=O)c1ccccc1)C(C)(C)C + O (water) → C=C(O)C(NC(=O)c1ccccc1)C(C)(C)C + [H][H] (hydrogen): ΔH 12.9 kcal/mol
  broken: C-H in C=CC(NC(=O)c1ccccc1)C(C)(C)C 107.6, O-H in O (water) 118.6
  formed: C-O in C=C(O)C(NC(=O)c1ccccc1)C(C)(C)C 109.2, H-H in [H][H] (hydrogen) 104.1